**Bonds broken and formed (calculated, gas phase, 298.15 K, bond dissociation enthalpies in kcal/mol, ±0.5 kcal/mol)**

N#CCOCC(=O)O + OO → O=C(O)O + N#CCOCO
Broken: C-C in N#CCOCC(=O)O 88.7, O-O in OO 50.1
Formed: C-O in O=C(O)O 111.2, C-O in N#CCOCO 99.4
ΔH = 138.8 - 210.6 = -71.8 kcal/mol

Oc1ccc(O)o1 + CCl → Cc1cc(O)oc1O + Cl
Broken: C-H in Oc1ccc(O)o1 120.9, C-Cl in CCl 83.6
Formed: C-C in Cc1cc(O)oc1O 111.7, H-Cl in Cl 103.0
ΔH = 204.5 - 214.7 = -10.2 kcal/mol

CC(C)Nc1nnsn1 + CCl → CNC(C)C + Clc1nnsn1
Broken: N-C in CC(C)Nc1nnsn1 112.6, C-Cl in CCl 83.6
Formed: N-C in CNC(C)C 81.6, C-Cl in Clc1nnsn1 96.9
ΔH = 196.2 - 178.5 = 17.7 kcal/mol

CC(=O)C=[N+]=[N-] + N → CC(N)=O + C=[N+]=[N-]
Broken: C-C in CC(=O)C=[N+]=[N-] 87.7, N-H in N 107.2
Formed: C-N in CC(N)=O 98.0, C-H in C=[N+]=[N-] 98.3
ΔH = 194.9 - 196.3 = -1.4 kcal/mol

SCSCC1CC1 + [H][H] → CSCC1CC1 + S
Broken: C-S in SCSCC1CC1 68.1, H-H in [H][H] 104.1
Formed: C-H in CSCC1CC1 93.7, S-H in S 90.9
ΔH = 172.2 - 184.6 = -12.4 kcal/mol

CCC=C[Si](C)(C)C + C → CCCC=C[Si](C)(C)C + [H][H]
Broken: C-H in CCC=C[Si](C)(C)C 101.9, C-H in C 104.7
Formed: C-C in CCCC=C[Si](C)(C)C 88.9, H-H in [H][H] 104.1
ΔH = 206.6 - 193.0 = 13.6 kcal/mol